Computed reaction energies (isolated molecules, 298.15 K, from a machine-learned potential, ±0.03 eV)

reaction: type; ΔH (eV)
- CN(C)C1CCCS1=O + O (water) -> CN(C)C1CCCS1 + OO (hydrogen peroxide): reverse of the oxidation of the sulfur atom with hydrogen peroxide; 2.152
- CN(C)C1CCCS(=O)C1 + O (water) -> CN(C)C1CCCSC1 + OO (hydrogen peroxide): reverse of the oxidation of the sulfur atom with hydrogen peroxide; 2.293